Computed conformers of NC(=O)/C=C/CC(N)=O (gas phase, atoms numbered as in the SMILES, hydrogens last, ±0.4 kJ/mol):

conformer	shape	energy above the lowest (kJ/mol)
1	H10-N1-C2-O3 -7°; N1-C2-C4-C5 -176°; C4-C5-C6-C7 112°; C5-C6-C7-N8 -25°; C6-C7-N8-H16 7°	0.0
2	H10-N1-C2-O3 -170°; N1-C2-C4-C5 -176°; C4-C5-C6-C7 16°; C5-C6-C7-N8 106°; C6-C7-N8-H16 -6°	3.0
3	H10-N1-C2-O3 9°; N1-C2-C4-C5 -18°; C4-C5-C6-C7 -128°; C5-C6-C7-N8 147°; C6-C7-N8-H16 178°	4.2
4	H10-N1-C2-O3 -168°; N1-C2-C4-C5 -178°; C4-C5-C6-C7 -128°; C5-C6-C7-N8 125°; C6-C7-N8-H16 -5°	6.4